**Computed proton affinities (isolated molecules, 298.15 K, ±0.6 kcal/mol)**

**O=C(OCCc1ccccc1)C(O)C(F)(F)F**

ion formed: atom; proton affinity (kcal/mol)
OC(C(=[OH+])OCCc1ccccc1)C(F)(F)F: O; 198.4
O=C([OH+]CCc1ccccc1)C(O)C(F)(F)F: O; 182.2

**O=C(OCCc1ccccc1)C(O)CO**

OCC(O)C(=[OH+])OCCc1ccccc1: O; 208.5
O=C(OCCc1ccccc1)C([OH2+])CO: O; 204.4
O=C(OCCc1ccccc1)C(O)C[OH2+]: O; 204.2
O=C([OH+]CCc1ccccc1)C(O)CO: O; 192.9

**O=C(OCCc1ccccc1)C(O)Cl**

OC(Cl)C(=[OH+])OCCc1ccccc1: O; 198.8
O=C(OCCc1ccccc1)C([OH2+])Cl: O; 187.2
O=C([OH+]CCc1ccccc1)C(O)Cl: O; 182.5

**O=C(OCCc1ccccc1)C(O)O**

OC(O)C(=[OH+])OCCc1ccccc1: O; 202.4
O=C(OCCc1ccccc1)C(O)[OH2+]: O; 196.6
O=C([OH+]CCc1ccccc1)C(O)O: O; 186.2